## Conformers of C[C@@H](C/C=N/O)[C@@]1(C)CCOC[C@H]1/C=N/O (computed, isolated molecules, atoms numbered as in the SMILES, hydrogens last, ±0.1 kcal/mol)

conformer  shape                                                                                                                                                   ΔE (kcal/mol)
1          C1-C2-C3-C4 -73°; C2-C3-C4-N5 115°; C4-N5-O6-H24 -179°; C1-C2-C7-C8 -66°; C12-C13-C14-N15 -121°; C2 on C7 equatorial; C8 on C7 axial; C14 on C13 axial  0.00
2          C1-C2-C3-C4 -75°; C2-C3-C4-N5 -112°; C4-N5-O6-H24 -180°; C1-C2-C7-C8 -65°; C12-C13-C14-N15 10°; C2 on C7 equatorial; C8 on C7 axial; C14 on C13 axial   4.38
3          C1-C2-C3-C4 -67°; C2-C3-C4-N5 118°; C4-N5-O6-H24 -179°; C1-C2-C7-C8 -64°; C12-C13-C14-N15 -115°                                                         5.76